## Bonds broken and formed, calculated (gas phase, 298.15 K, bond dissociation enthalpies in kJ/mol, ±2 kJ/mol)

CC(CC(F)(F)F)OP(=O)(O)O + N (ammonia) → CN (methylamine) + O=P(O)(O)OCCC(F)(F)F
Broken: C-C in CC(CC(F)(F)F)OP(=O)(O)O 379, N-H in N (ammonia) 449
Formed: C-N in CN (methylamine) 352, C-H in O=P(O)(O)OCCC(F)(F)F 412
ΔH = 828 - 764 = 64 kJ/mol